Computed geometry and vibrations of CNCSCc1cc(N(C)[C@@H](NC)C(=O)O)n[nH]1, C10H19N5O2S (isolated molecules, Å, at the energy minimum)

Harmonic vibrations (cm^-1): 19, 20, 34, 49, 68, 76, 87, 104, 136, 163, 172, 191, 197, 215, 222, 242, 250, 299, 300, 339, 352, 367, 398, 449, 468, 503, 526, 557, 609, 645, 658, 679, 719, 721, 725, 760, 763, 774, 782, 825, 864, 919, 922, 967, 984, 1010, 1041, 1049, 1125, 1138, 1149, 1155, 1156, 1164, 1174, 1181, 1199, 1209, 1220, 1231, 1262, 1269, 1313, 1319, 1324, 1339, 1393, 1412, 1436, 1456, 1460, 1466, 1468, 1474, 1491, 1493, 1494, 1502, 1504, 1508, 1521, 1526, 1529, 1554, 1610, 1841, 2988, 2998, 3000, 3031, 3055, 3061, 3079, 3082, 3102, 3107, 3125, 3130, 3131, 3140, 3268, 3544, 3550, 3610, 3662
Zero-point energy: 194.3 kcal/mol
Entropy at 298.15 K (vibrations below 60 cm^-1 counted as 60): 608.4 J/(mol K)
Rotational constants (GHz): 0.836, 0.162, 0.152

37
CNCSCc1cc(N(C)[C@@H](NC)C(=O)O)n[nH]1
C 1.6735 -2.4285 0.5444
H 1.5535 -2.9415 1.4987
H 1.5212 0.5802 0.7164
N -1.4515 -0.6234 -0.0989
C -2.5292 1.1804 2.8777
H 0.7023 2.6862 -0.0885
H 2.7913 -1.0191 -1.6486
O -2.7263 3.0731 -1.5288
H -1.5499 0.7050 2.8240
N 2.9140 -1.7982 -2.2797
H -3.4160 2.8617 2.0872
H -1.9575 2.4767 -1.5609
H 2.6519 -1.9488 0.5532
H 4.3579 -3.1536 -2.9135
H 4.9881 -1.6647 -2.2129
H -3.2839 0.4155 2.6610
C 4.2149 -2.4231 -2.1177
C 0.6187 -1.3943 0.3524
H -0.6416 3.7154 0.4177
H 1.8428 -3.4097 -3.0251
N -0.6511 -1.7051 0.0366
N -1.1326 1.7183 0.1042
C 1.7939 -2.6825 -2.2148
H -2.6715 1.5397 3.8939
C -0.6534 0.4046 0.1663
H -1.0037 -2.6187 -0.1864
H 0.0994 2.6245 1.5876
H 0.8787 -2.1033 -2.3161
C -2.5014 1.9253 0.5779
H 4.3365 -2.9436 -1.1620
O -4.0884 3.6753 0.1269
N -2.5783 2.3088 1.9604
S 1.6306 -3.7362 -0.7065
H -3.0307 0.9880 0.3619
C -0.1849 2.7362 0.5396
C -3.1849 2.9966 -0.2772
C 0.6680 -0.0170 0.4498